# Enthalpies of isomers, computed (gas phase, 298.15 K)

## C7H12N2 (±0.8 kJ/mol)

isomer,ΔH relative to the lowest isomer listed (kJ/mol)
C[C@@H]1CCC[C@@H](C#N)N1,0.0
C[C@@H]1CCC[C@H](C#N)N1,5.2

## C9H7ClFNO (±1 kJ/mol)

isomer,ΔH relative to the lowest isomer listed (kJ/mol)
O=C1N[C@@H](Cl)[C@H]1c1ccc(F)cc1,2.9
O=C1N[C@@H](Cl)[C@@H]1c1ccc(F)cc1,0.0

## C11H14N6OS2 (±4 kJ/mol)

isomer,ΔH relative to the lowest isomer listed (kJ/mol)
C[C@@H]1C[C@H]([C@@H](CSc2ccncn2)Sc2nnno2)N1,347.2
C=CN(C(=O)Nc1cnc(C(C)(C)C)s1)c1nnsn1,136.9
CC(=O)Nc1ncncc1SCc1nsc(N(C)C)n1,0.0